Heats of reaction (calculated, gas phase, 298.15 K, ±2 kJ/mol):

reaction                                                                 ΔH (kJ/mol)  ΔG (kJ/mol)
O=Cc1csc(C=O)n1 + hydrogen ([H][H]) = O=Cc1csc(CO)n1                     -71          -36
O=Cc1csc(CO)n1 + hydrogen peroxide (OO) = O=C(O)c1csc(CO)n1 + water (O)  -362         -356
O=Cc1csc(Cl)n1 + methane (C) = formaldehyde (C=O) + Cc1csc(Cl)n1         40           33
O=Cc1csc(S)n1 + hydroxylamine (NO) = ON=Cc1csc(S)n1 + water (O)          -57          -50